## Conformers (calculated, isolated molecules, atoms numbered as in the SMILES, hydrogens last, machine-learned potential, ±0.1 kcal/mol)

### CO/C(C)=N\CS(C)(=O)=O

conformer: shape, energy above the lowest (kcal/mol)
1: C1-O2-C3-C4 32°; C3-N5-C6-S7 87°; N5-C6-S7-C8 63°, 0.00
2: C1-O2-C3-C4 -26°; C3-N5-C6-S7 -90°; N5-C6-S7-C8 -61°, 0.00
3: C1-O2-C3-C4 9°; C3-N5-C6-S7 -103°; N5-C6-S7-C8 61°, 2.73

### CS(=O)(=O)c1cc(C#Cc2cnnnc2)c(O)nn1

1: C1-S2-C5-C6 -139°; C7-C16-O17-H26 180°, 0.00
2: C1-S2-C5-C6 -139°; C7-C16-O17-H26 -180°, 0.05

### COc1ccc([C@H](O)/C=C/CC(=O)O)cc1

1: C1-O2-C3-C4 1°; C5-C6-C7-O8 12°; C6-C7-O8-H23 -174°; C6-C7-C9-C10 -123°; C9-C10-C11-C12 124°, 0.00
2: C1-O2-C3-C4 0°; C5-C6-C7-O8 -172°; C6-C7-O8-H23 -175°; C6-C7-C9-C10 -124°; C9-C10-C11-C12 125°, 0.25
3: C1-O2-C3-C4 -179°; C5-C6-C7-O8 19°; C6-C7-O8-H23 -173°; C6-C7-C9-C10 -119°; C9-C10-C11-C12 -124°, 0.28
4: C1-O2-C3-C4 -180°; C5-C6-C7-O8 66°; C6-C7-O8-H23 44°; C6-C7-C9-C10 121°; C9-C10-C11-C12 117°, 0.38
5: C1-O2-C3-C4 179°; C5-C6-C7-O8 -146°; C6-C7-O8-H23 49°; C6-C7-C9-C10 -116°; C9-C10-C11-C12 -129°, 0.51

### CC(=O)O[C@H]1CN(F)CCO1

1: C1-C2-O4-C5 176°; C2-O4-C5-C6 157°; O4 on C5 equatorial; F8 on N7 equatorial, 0.00
2: C1-C2-O4-C5 -179°; C2-O4-C5-C6 76°; O4 on C5 axial; F8 on N7 axial, 0.56
3: C1-C2-O4-C5 176°; C2-O4-C5-C6 151°; O4 on C5 axial; F8 on N7 axial, 0.98
4: C1-C2-O4-C5 177°; C2-O4-C5-C6 87°; O4 on C5 equatorial; F8 on N7 equatorial, 1.15
5: C1-C2-O4-C5 177°; C2-O4-C5-C6 86°; O4 on C5 equatorial; F8 on N7 axial, 1.80